A relaxed molecule: calculated positions (bohr); atoms in no particular order

23
C11H11N
C 1.118 1.296 -0.044
H 3.748 1.972 -3.053
C 1.023 0.599 -7.201
H -4.024 1.059 3.541
H 0.702 -1.226 -8.098
H -0.268 -4.874 6.316
C -2.931 -0.312 -1.280
H 2.416 1.902 1.417
H 3.016 1.062 -7.388
H -0.058 2.004 -8.250
C 3.461 -0.144 7.532
C -2.177 -0.281 -3.788
H -4.802 -0.970 -0.782
H -0.858 1.621 4.481
H -3.472 -0.906 -5.244
C 1.729 -1.361 6.680
C 0.237 0.546 -4.473
C -0.285 -2.915 5.715
H 4.979 0.935 8.280
C -2.083 0.397 3.355
N -2.051 -2.221 4.229
C 1.869 1.329 -2.567
C -1.290 0.487 0.624

Bonds of each atom but hydrogen, with their lengths:
C1: H8 2.046, C22 2.633, C23 2.627
C3: H5 2.059, H9 2.055, H10 2.060, C17 2.839
C7: C12 2.619, H13 2.045, C23 2.638
C11: C16 2.282, H19 2.007
C12: C7 2.619, H15 2.046, C17 2.642
C16: C11 2.282, C18 2.721
C17: C3 2.839, C12 2.642, C22 2.629
C18: H6 2.049, C16 2.721, N21 2.410
C20: H4 2.059, H14 2.066, N21 2.760, C23 2.845
N21: C18 2.410, C20 2.760
C22: C1 2.633, H2 2.045, C17 2.629
C23: C1 2.627, C7 2.638, C20 2.845

Double bond: C18=N21
Triple bond: C11#C16
Aromatic bonds: C1:C22, C1:C23, C7:C12, C7:C23, C12:C17, C17:C22

C18=N21 Z: C16 and C20 on the same side

SMILES: C#C/C=N\Cc1ccc(C)cc1

Atoms in the order of the SMILES: C11, C16, C18, N21, C20, C23, C1, C22, C17, C3, C12, C7